Computed heats of reaction (gas phase, 298.15 K, from a machine-learned potential, ±0.8 kcal/mol):

reaction	type	reaction enthalpy (kcal/mol)	Gibbs energy of reaction (kcal/mol)
O=C(O)c1ccccc1C(F)(F)F + methane, C → Cc1ccccc1C(=O)O + fluoroform, FC(F)F	exchange of groups with methane	0.0	-2.0
O=C(O)c1ccccc1C(F)(F)F + nitric acid, O[N+](=O)[O-] → O=C(O)c1ccc([N+](=O)[O-])cc1C(F)(F)F + water, O	nitration of the aromatic ring with nitric acid	-27.4	-26.1
O=C(O)c1ccccc1C(F)(F)F + chlorine, ClCl → O=C(O)c1cc(Cl)ccc1C(F)(F)F + hydrogen chloride, Cl	chlorination of the aromatic ring	-28.1	-27.6
O=C(O)c1ccccc1C(F)(F)F → trifluoromethylbenzene, FC(F)(F)c1ccccc1 + carbon dioxide, O=C=O	loss of carbon dioxide	-10.9	-22.0